# Effects of one substituent, calculated (isolated molecules, 298.15 K, ±2 kJ/mol)

## Bond dissociation enthalpy

| substituent | molecule | product | bond dissociation enthalpy (kJ/mol) |
| --- | --- | --- | --- |
| phenyl | ClC1CCN(c2ccccc2)CC1 | ClC1C[CH]N(c2ccccc2)CC1 + [H] | 377.9 |
| aminomethyl | NCN1CCC(Cl)CC1 | NCN1[CH]CC(Cl)CC1 + [H] | 382.8 |
| H | ClC1CCNCC1 | ClC1C[CH]NCC1 + [H] | 384.3 |
| dimethylamino | CN(C)N1CCC(Cl)CC1 | CN(C)N1[CH]CC(Cl)CC1 + [H] | 385.6 |
| amino | NN1CCC(Cl)CC1 | NN1[CH]CC(Cl)CC1 + [H] | 387.7 |
| benzyl | ClC1CCN(Cc2ccccc2)CC1 | ClC1C[CH]N(Cc2ccccc2)CC1 + [H] | 387.7 |
| acetyl | CC(=O)N1CCC(Cl)CC1 | CC(=O)N1[CH]CC(Cl)CC1 + [H] | 393.0 |
| formyl | O=CN1CCC(Cl)CC1 | O=CN1[CH]CC(Cl)CC1 + [H] | 393.8 |
| carboxy | O=C(O)N1CCC(Cl)CC1 | O=C(O)N1[CH]CC(Cl)CC1 + [H] | 394.3 |
| vinyl | C=CN1CCC(Cl)CC1 | C=CN1[CH]CC(Cl)CC1 + [H] | 395.8 |
| acetoxy | CC(=O)ON1CCC(Cl)CC1 | CC(=O)ON1[CH]CC(Cl)CC1 + [H] | 396.4 |
| hydroxy | ON1CCC(Cl)CC1 | ON1[CH]CC(Cl)CC1 + [H] | 398.3 |

| substituent | molecule | product | bond dissociation enthalpy (kJ/mol) |
| --- | --- | --- | --- |
| aminomethyl | NCCNS(=O)(=O)c1cccc(F)c1 | NCCNS(=O)(=O)c1cc[c]c(F)c1 + [H] | 483.4 |
| methoxycarbonyl | COC(=O)CNS(=O)(=O)c1cccc(F)c1 | COC(=O)CNS(=O)(=O)c1cc[c]c(F)c1 + [H] | 483.4 |
| acetyl | CC(=O)CNS(=O)(=O)c1cccc(F)c1 | CC(=O)CNS(=O)(=O)c1cc[c]c(F)c1 + [H] | 483.7 |
| isopropyl | CC(C)CNS(=O)(=O)c1cccc(F)c1 | CC(C)CNS(=O)(=O)c1cc[c]c(F)c1 + [H] | 483.7 |
| methyl | CCNS(=O)(=O)c1cccc(F)c1 | CCNS(=O)(=O)c1cc[c]c(F)c1 + [H] | 483.8 |
| H | CNS(=O)(=O)c1cccc(F)c1 | CNS(=O)(=O)c1cc[c]c(F)c1 + [H] | 483.8 |
| hydroxymethyl | O=S(=O)(NCCO)c1cccc(F)c1 | O=S(=O)(NCCO)c1cc[c]c(F)c1 + [H] | 483.8 |
| fluoro | O=S(=O)(NCF)c1cccc(F)c1 | O=S(=O)(NCF)c1cc[c]c(F)c1 + [H] | 483.8 |
| vinyl | C=CCNS(=O)(=O)c1cccc(F)c1 | C=CCNS(=O)(=O)c1cc[c]c(F)c1 + [H] | 483.9 |
| chloro | O=S(=O)(NCCl)c1cccc(F)c1 | O=S(=O)(NCCl)c1cc[c]c(F)c1 + [H] | 484.0 |
| bromo | O=S(=O)(NCBr)c1cccc(F)c1 | O=S(=O)(NCBr)c1cc[c]c(F)c1 + [H] | 484.1 |
| methylsulfonyl | CS(=O)(=O)CNS(=O)(=O)c1cccc(F)c1 | CS(=O)(=O)CNS(=O)(=O)c1cc[c]c(F)c1 + [H] | 484.7 |

## Proton affinity

| substituent | molecule | product | proton affinity (kJ/mol) |
| --- | --- | --- | --- |
| cyano | CS(=O)(=O)c1cc(C#N)ccn1 | CS(=O)(=O)c1cc(C#N)cc[nH+]1 | 857.3 |
| formyl | CS(=O)(=O)c1cc(C=O)ccn1 | CS(=O)(=O)c1cc(C=O)cc[nH+]1 | 878.5 |
| carboxy | CS(=O)(=O)c1cc(C(=O)O)ccn1 | CS(=O)(=O)c1cc(C(=O)O)cc[nH+]1 | 886.1 |
| chloro | CS(=O)(=O)c1cc(Cl)ccn1 | CS(=O)(=O)c1cc(Cl)cc[nH+]1 | 888.9 |
| carbamoyl | CS(=O)(=O)c1cc(C(N)=O)ccn1 | CS(=O)(=O)c1cc(C(N)=O)cc[nH+]1 | 890.3 |
| H | 2-methylsulfonylpyridine (CS(=O)(=O)c1ccccn1) | CS(=O)(=O)c1cccc[nH+]1 | 899.1 |
| ethynyl | C#Cc1ccnc(S(C)(=O)=O)c1 | C#Cc1cc[nH+]c(S(C)(=O)=O)c1 | 901.9 |
| hydroxy | CS(=O)(=O)c1cc(O)ccn1 | CS(=O)(=O)c1cc(O)cc[nH+]1 | 912.7 |
| isopropyl | CC(C)c1ccnc(S(C)(=O)=O)c1 | CC(C)c1cc[nH+]c(S(C)(=O)=O)c1 | 922.7 |
| aminomethyl | CS(=O)(=O)c1cc(CN)ccn1 | CS(=O)(=O)c1cc(CN)cc[nH+]1 | 925.9 |
| acetamido | CC(=O)Nc1ccnc(S(C)(=O)=O)c1 | CC(=O)Nc1cc[nH+]c(S(C)(=O)=O)c1 | 931.4 |
| dimethylamino | CN(C)c1ccnc(S(C)(=O)=O)c1 | CN(C)c1cc[nH+]c(S(C)(=O)=O)c1 | 969.3 |